Conformers of CN(C)[C@@H](N)[C@@]1(Cl)C[C@@H]2C[C@@](C(F)F)([N+](=O)[O-])CC[C@]2(CN)N1 (computed, gas phase, atoms numbered as in the SMILES, hydrogens last, ±0.4 kJ/mol):

conformer  shape                                                                                                                                                                                                      ΔE (kJ/mol)
1          C1-N2-C4-N5 -54°; N2-C4-N5-H31 94°; N2-C4-C6-Cl7 -81°; C10-C11-C12-F13 -61°; C10-C11-N15-O16 -180°; C8 on C9 equatorial; C12 on C11 equatorial; N15 on C11 axial; C21 on C20 equatorial; N23 on C20 axial  0.0
2          C1-N2-C4-N5 75°; N2-C4-N5-H31 -153°; N2-C4-C6-Cl7 -78°; C10-C11-C12-F13 176°; C10-C11-N15-O16 105°                                                                                                         0.6
3          C1-N2-C4-N5 68°; N2-C4-N5-H31 178°; N2-C4-C6-Cl7 158°; C10-C11-C12-F13 176°; C10-C11-N15-O16 110°                                                                                                          5.5
4          C1-N2-C4-N5 -44°; N2-C4-N5-H31 79°; N2-C4-C6-Cl7 157°; C10-C11-C12-F13 -62°; C10-C11-N15-O16 -174°; hydrogen bond N23-H···N2 2.21 Å                                                                        17.9
5          C1-N2-C4-N5 -40°; N2-C4-N5-H31 77°; N2-C4-C6-Cl7 162°; C10-C11-C12-F13 65°; C10-C11-N15-O16 166°                                                                                                           19.0